Heats of reaction, calculated (isolated molecules, 298.15 K, machine-learned potential, ±3 kJ/mol)

reaction: ΔH (kJ/mol); ΔG (kJ/mol)
- CS(=O)(=O)COC(=O)C(N)N + chlorine (ClCl) ⇌ CS(=O)(=O)C(Cl)OC(=O)C(N)N + hydrogen chloride (Cl): -105.9; -104.6
- CS(=O)(=O)COC(=O)C(N)N + chlorine (ClCl) ⇌ CS(=O)(=O)COC(=O)C(N)(N)Cl + hydrogen chloride (Cl): -138.2; -134.7